## Enthalpies of homolysis of CS(=O)c1cc[nH]n1 (computed, isolated molecules, 298.15 K, ±0.02 eV)

| bond | radicals formed | enthalpy of homolysis (eV) |
| --- | --- | --- |
| C-H | CS(=O)c1[c]c[nH]n1 + [H] | 5.340 |
| C-H | CS(=O)c1c[c][nH]n1 + [H] | 5.197 |
| N-H | CS(=O)C1=N[N]C=C1 + [H] | 4.635 |
| C-H | [CH2]S(=O)c1cc[nH]n1 + [H] | 4.448 |
| C-S | C[S]=O + [c]1cc[nH]n1 | 2.985 |
| C-S | [CH3] + O=[S]c1cc[nH]n1 | 2.251 |